Proton affinities of C#CCCOC=CSC (calculated, isolated molecules, 298.15 K, ±0.02 eV)

ion formed,atom,proton affinity (eV)
C#CCCOC=C[SH+]C,S,8.982
C#CCC[OH+]C=CSC,O,8.507